## Enthalpies of isomers (calculated, gas phase, 298.15 K)

### C17H23F3O3Si (±0.3 kcal/mol)

isomer: ΔH relative to the lowest isomer listed (kcal/mol)
Cc1ccc2c(c1[C@@H](C)[C@H](C(F)(F)F)[Si](C)(C)C)OC[C@@H]2C(=O)O: 0.0
Cc1ccc2c(c1[C@@H](C)[C@H](C(F)(F)F)[Si](C)(C)C)OC[C@H]2C(=O)O: 0.8
Cc1ccc2c(c1[C@@H](C)[C@@H](C(F)(F)F)[Si](C)(C)C)OC[C@H]2C(=O)O: 1.1
Cc1ccc2c(c1[C@@H](C)[C@@H](C(F)(F)F)[Si](C)(C)C)OC[C@@H]2C(=O)O: 1.3

### C8H10N7O5PS (±0.3 kcal/mol)

CP(C)CS(=O)(=O)c1nc(/N=N/c2ncn(C(=O)O)n2)no1: 0.0
CP(C)CS(=O)(=O)c1nc(/N=N\c2ncn(C(=O)O)n2)no1: 7.0

### C16H28BrNO3S (±0.9 kcal/mol)

CC(C)(C)[C@@H]1C[C@](Br)([C@@H](O)[C@]23CSCCC[C@@H]2CCO3)NO1: 0.0
CC(=O)[C@@]1(Br)COCC[C@@H](SC[C@@H]2CCCC[C@@H](NO)C2)C1: 6.1

### C10H11NO (±0.2 kcal/mol)

Nc1cccc(/C=C/CC=O)c1: 0.0
Nc1cccc(/C=C\CC=O)c1: 1.0

### C6H7FN2 (±0.4 kcal/mol)

CCc1cnc(F)nc1: 0.0
NCc1cccc(F)n1: 2.1
CCc1ncc(F)cn1: 7.3
CNc1cncc(F)c1: 12.0
C=Cc1cc(CF)n[nH]1: 28.1

### C7H6BNO4 (±0.6 kcal/mol)

O=C(B(O)O)C(=O)c1ccncc1: 0.0
OB(O)c1cc(-c2ccco2)no1: 23.2